# Calculated conformers (isolated molecules, atoms numbered as in the SMILES, hydrogens last, ±0.1 kcal/mol)

## CC(C)(COCC(F)(F)F)c1ccccc1

conformer: shape | relative energy (kcal/mol)
- 1: C1-C2-C4-O5 59°; C2-C4-O5-C6 -179°; C4-O5-C6-C7 -180°; O5-C6-C7-F8 -60°; C1-C2-C11-C12 7° | 0.00
- 2: C1-C2-C4-O5 -176°; C2-C4-O5-C6 -102°; C4-O5-C6-C7 -92°; O5-C6-C7-F8 62°; C1-C2-C11-C12 136° | 0.02
- 3: C1-C2-C4-O5 58°; C2-C4-O5-C6 180°; C4-O5-C6-C7 -93°; O5-C6-C7-F8 62°; C1-C2-C11-C12 -176° | 0.11
- 4: C1-C2-C4-O5 -60°; C2-C4-O5-C6 -177°; C4-O5-C6-C7 -177°; O5-C6-C7-F8 -61°; C1-C2-C11-C12 -176° | 0.50
- 5: C1-C2-C4-O5 -171°; C2-C4-O5-C6 -174°; C4-O5-C6-C7 -178°; O5-C6-C7-F8 -179°; C1-C2-C11-C12 -10° | 0.50

## CC(C)(COc1ccncn1)Sc1ncc(S(C)(=O)=O)cn1

- 1: C1-C2-C4-O5 -173°; C2-C4-O5-C6 -107°; C4-O5-C6-C7 175°; C1-C2-S12-C13 -66°; C2-S12-C13-N14 -168° | 0.00
- 2: C1-C2-C4-O5 173°; C2-C4-O5-C6 107°; C4-O5-C6-C7 -176°; C1-C2-S12-C13 65°; C2-S12-C13-N14 -9° | 0.05
- 3: C1-C2-C4-O5 -178°; C2-C4-O5-C6 -176°; C4-O5-C6-C7 177°; C1-C2-S12-C13 -62°; C2-S12-C13-N14 179° | 0.95
- 4: C1-C2-C4-O5 179°; C2-C4-O5-C6 -179°; C4-O5-C6-C7 -178°; C1-C2-S12-C13 62°; C2-S12-C13-N14 -179° | 0.96
- 5: C1-C2-C4-O5 -57°; C2-C4-O5-C6 -177°; C4-O5-C6-C7 178°; C1-C2-S12-C13 -65°; C2-S12-C13-N14 3° | 1.62

## CC(C)(CS(=O)(=O)[C@@H](OC(F)(F)F)B(O)O)[C@@H]1[C@@H](O)C[C@H]1NO

- 1: C1-C2-C4-S5 65°; C2-C4-S5-O6 -65°; C4-S5-C8-O9 60°; S5-C8-O9-C10 -125°; C8-O9-C10-F11 60°; hydrogen bond O16-H···O7 2.03 Å | 0.00
- 2: C1-C2-C4-S5 77°; C2-C4-S5-O6 79°; C4-S5-C8-O9 63°; S5-C8-O9-C10 -125°; C8-O9-C10-F11 -180°; hydrogen bond O16-H···O6 2.01 Å | 0.08
- 3: C1-C2-C4-S5 -74°; C2-C4-S5-O6 -73°; C4-S5-C8-O9 60°; S5-C8-O9-C10 -124°; C8-O9-C10-F11 58°; hydrogen bond O16-H···O7 2.04 Å | 0.34
- 4: C1-C2-C4-S5 -172°; C2-C4-S5-O6 -66°; C4-S5-C8-O9 -62°; S5-C8-O9-C10 -143°; C8-O9-C10-F11 -176°; hydrogen bond O23-H···O6 1.99 Å | 1.79
- 5: C1-C2-C4-S5 -46°; C2-C4-S5-O6 -57°; C4-S5-C8-O9 167°; S5-C8-O9-C10 -116°; C8-O9-C10-F11 57°; hydrogen bond O16-H···O9 2.27 Å; hydrogen bond O19-H···O23 2.16 Å | 4.31